One bond to hydrogen stretched or pressed: calculated positions (bohr) and forces (hartree/bohr, ±0.00018); atoms in the order of the SMILES, hydrogens last

molecule                        bond    relaxed length (bohr)  length (bohr)  force on H, away from its neighbour (hartree/bohr)  energy above the relaxed shape (hartree)
NC1=CCC[C@H]1Cl                 C5–H13  2.056                  1.807          0.1264                                              0.0139
CC(=O)CC[C@](N)(C#N)[S@@](C)=O  C4–H17  2.066                  2.480          -0.0747                                             0.0190

NC1=CCC[C@H]1Cl

15
positions, forces
N -1.922 2.984 2.436 -0.0003 0.0000 0.0002
C -1.010 1.102 0.858 -0.0002 0.0002 0.0000
C -2.247 -0.416 -0.748 0.0004 0.0000 0.0001
C -0.545 -2.430 -1.809 -0.0005 -0.0015 0.0013
C 2.111 -1.436 -1.163 -0.0402 -0.0672 0.0927
C 1.697 0.301 1.100 -0.0006 -0.0019 0.0026
Cl 3.825 2.962 1.111 0.0001 -0.0001 -0.0007
H -0.675 4.399 2.707 0.0002 0.0001 -0.0001
H -3.637 3.648 1.952 0.0000 0.0000 0.0000
H -4.250 -0.318 -1.124 -0.0004 0.0001 -0.0001
H -0.895 -4.255 -0.905 -0.0003 0.0002 -0.0003
H -0.786 -2.707 -3.835 0.0002 0.0002 -0.0004
H 2.733 -0.436 -2.534 0.0431 0.0697 -0.0963
H 3.482 -2.918 -0.768 -0.0013 -0.0004 0.0013
H 2.030 -0.617 2.913 -0.0002 0.0006 -0.0003

CC(=O)CC[C@](N)(C#N)[S@@](C)=O

24
positions, forces
C -0.128 -6.565 0.809 0.0006 0.0008 0.0001
C -1.669 -4.188 0.600 -0.0028 -0.0013 0.0042
O -3.261 -3.897 -1.017 0.0003 0.0006 -0.0005
C -1.167 -2.178 2.587 -0.0365 -0.0144 0.0488
C -1.815 0.476 1.695 -0.0027 -0.0006 0.0031
C 0.299 1.629 0.089 0.0007 -0.0008 0.0006
N 0.952 -0.013 -1.958 -0.0006 -0.0003 0.0001
C 2.517 2.210 1.631 0.0011 0.0005 0.0007
N 4.247 2.775 2.846 -0.0010 -0.0004 -0.0007
S -1.081 4.740 -1.063 0.0002 0.0004 -0.0001
C 1.723 6.012 -2.481 -0.0004 0.0003 0.0004
O -2.725 3.920 -3.176 -0.0003 -0.0002 -0.0001
H -0.094 -7.237 2.755 -0.0001 0.0000 0.0000
H -0.877 -8.011 -0.437 0.0000 0.0001 -0.0002
H 1.814 -6.124 0.276 0.0000 -0.0003 0.0000
H 0.787 -2.305 3.237 -0.0024 -0.0009 0.0032
H -2.589 -2.771 4.530 0.0431 0.0169 -0.0586
H -3.517 0.409 0.532 0.0000 -0.0001 0.0000
H -2.171 1.724 3.293 0.0002 0.0000 -0.0004
H -0.580 -0.224 -3.099 0.0002 0.0000 0.0001
H 2.408 0.664 -2.992 0.0003 0.0000 -0.0003
H 2.426 4.695 -3.895 0.0002 -0.0002 -0.0003
H 1.135 7.752 -3.404 0.0000 -0.0002 0.0001
H 3.131 6.411 -1.037 0.0000 0.0000 0.0000